Reaction thermochemistry, calculated (isolated molecules, 298.15 K, ±3 kJ/mol):

reaction,ΔH (kJ/mol)
CS(=O)(=O)CC(O)C[N+](=O)[O-] -> CS(=O)(=O)CC=C[N+](=O)[O-] + O (water),59